## Bonds broken and formed (calculated, isolated molecules, 298.15 K, bond dissociation enthalpies in kcal/mol, from a machine-learned potential, ±0.5 kcal/mol)

COc1cocc1C(C)C + C -> CC + CC(C)c1cocc1O: ΔH -5.8 kcal/mol
  broken: C-O in COc1cocc1C(C)C 58.7, C-H in C 104.7
  formed: C-C in CC 90.0, O-H in CC(C)c1cocc1O 79.2

COc1cocc1C=O + S -> CS + O=Cc1cocc1O: ΔH -9.9 kcal/mol
  broken: C-O in COc1cocc1C=O 61.3, S-H in S 90.9
  formed: C-S in CS 74.4, O-H in O=Cc1cocc1O 87.7